Electron affinities of radicals, computed (isolated molecules, 298.15 K, from a machine-learned potential, ±0.5 kcal/mol):

radical: anion; electron affinity (kcal/mol)
O=C([CH]C1CO1)OO: O=C([CH-]C1CO1)OO; 57.8
[O]OC(=O)CC1CO1: O=C(CC1CO1)O[O-]; 61.2
CC(=O)[N]CC(=O)O: CC(=O)[N-]CC(=O)O; 83.6
CC(=O)N[CH]C(=O)O: CC(=O)N[CH-]C(=O)O; 40.3
CC(=O)NCC([O])=O: CC(=O)NCC(=O)[O-]; 93.3
[NH]Cc1cnc(CN)o1: [NH-]Cc1cnc(CN)o1; 28.7
[NH]Cc1ncc(CN)o1: [NH-]Cc1ncc(CN)o1; 27.1